Geometry and vibrations of O[C@H](Cc1ncncn1)S[C@@]12CCCCC[C@H]1CCCCN2, C16H26N4OS, calculated (gas phase, Å, at the energy minimum):

Harmonic vibrations (cm^-1): 20, 30, 48, 70, 89, 114, 124, 126, 142, 173, 189, 202, 231, 249, 288, 296, 316, 328, 335, 348, 358, 376, 388, 403, 424, 452, 479, 499, 517, 537, 544, 567, 595, 643, 654, 698, 703, 755, 771, 795, 801, 807, 824, 867, 884, 888, 911, 932, 955, 957, 968, 979, 987, 996, 1011, 1041, 1044, 1051, 1063, 1079, 1090, 1104, 1116, 1117, 1124, 1135, 1152, 1161, 1175, 1181, 1189, 1199, 1231, 1242, 1260, 1260, 1272, 1277, 1302, 1306, 1308, 1322, 1324, 1333, 1348, 1373, 1376, 1380, 1383, 1388, 1391, 1396, 1402, 1405, 1413, 1420, 1425, 1469, 1482, 1482, 1484, 1488, 1492, 1496, 1496, 1500, 1509, 1510, 1519, 1525, 1587, 1613, 2984, 2994, 3015, 3018, 3022, 3028, 3033, 3033, 3037, 3045, 3047, 3056, 3060, 3064, 3066, 3068, 3072, 3080, 3082, 3095, 3116, 3145, 3185, 3189, 3323, 3512
Zero-point energy: 1102 kJ/mol
Entropy at 298.15 K (vibrations below 60 cm^-1 counted as 60): 606.0 J/(mol K)
Rotational constants (GHz): 0.464, 0.191, 0.164

48
C16H26N4OS
N 0.14 -1.72 1.53
H 1.85 3.05 -1.05
C 1.44 2.06 -0.85
S -1.17 0.19 0.18
H 2.17 -1.52 -0.03
C -1.89 -1.29 -2.11
H -0.88 -1.61 -2.33
N -2.69 2.29 -4.11
H 1.54 1.72 3.12
C -2.17 -0.01 -2.83
H 2.27 -0.80 3.36
H -3.15 -0.83 -0.45
H -2.58 -2.06 -2.47
C 1.24 -1.16 -0.49
C 2.35 0.99 -1.44
H -0.08 1.09 2.99
C 0.29 -1.34 4.01
H 0.48 2.01 -1.36
N -1.27 0.43 -3.71
H -0.88 1.96 -5.04
C 0.97 0.83 2.84
C 1.23 1.96 0.67
H -1.28 -0.74 2.65
H -4.44 2.28 -3.02
H 0.72 -0.08 -2.28
C 1.61 -0.31 -1.70
H 3.23 0.83 -0.81
H 2.01 2.54 1.16
H 0.71 -2.04 -0.83
H -0.36 -1.01 4.83
C -2.13 -1.18 -0.60
C -3.52 1.74 -3.22
C -0.59 -1.56 2.79
H 2.73 1.35 -2.40
N -3.33 0.61 -2.56
H 2.30 0.22 1.31
H 2.23 -0.95 -2.34
H 0.29 2.46 0.93
H 0.99 -2.25 1.66
H 0.73 -2.28 4.33
C 0.43 -0.55 0.67
H 1.70 0.10 4.74
C -1.59 1.57 -4.32
H -1.15 -2.40 0.54
C 1.39 -0.31 3.78
O -1.97 -2.42 0.00
C 1.26 0.59 1.35
H -1.20 -2.45 2.93